## Reaction thermochemistry (calculated, isolated molecules, 298.15 K, from a machine-learned potential, ±2 kJ/mol)

reaction	type	ΔH (kJ/mol)	ΔG (kJ/mol)
C=Cc1cnc(N)cn1 + [H][H] → CCc1cnc(N)cn1	hydrogenation of the C=C bond	-117.1	-82.4
C=Cc1cnc(N)cn1 + Cl → Nc1cnc(CCCl)cn1	addition of hydrogen chloride to the C=C bond	-54.4	-10.5
OCC(O)CCF → O=CC(O)CCF + [H][H]	loss of hydrogen from the alcohol	74.3	35.7
OCC(O)CCF + C → CCO + OCCCF	exchange of groups with methane	33.5	19.1
NC(=O)C(Cl)CCO → NC(=O)C(Cl)CC=O + [H][H]	loss of hydrogen from the alcohol	81.8	43.8
NC(=O)C(Cl)CCO → NC(=O)C=CCO + Cl	loss of hydrogen chloride	63.8	16.3
FC(F)c1ccno1 + ClCl → FC(F)c1oncc1Cl + Cl	chlorination of the aromatic ring	-97.5	-95.5
FC(F)c1ccno1 + ClCl → FC(F)c1cc(Cl)no1 + Cl	chlorination of the aromatic ring	-106.7	-104.7
NCCBS + C → CCBS + CN	exchange of groups with methane	18.8	9.9
NCCBS + ClCl → NC(Cl)CBS + Cl	chlorination of a saturated carbon	-154.0	-152.1
FCC1C=CCC=C1 + Br → FCC1C=CCCC1Br	addition of hydrogen bromide to the C=C bond	-68.4	-21.4
FCC1C=CCC=C1 + Cl → FCC1C=CCCC1Cl	addition of hydrogen chloride to the C=C bond	-60.9	-14.0
O=CC=COO + CN → CN=CC=COO + O	imine formation with methylamine	-18.2	-11.3
O=CC=COO + CO → COC(O)C=COO	addition of methanol to the carbonyl group	-29.1	24.5
C[Si](C)(C)C(O)CS + ClCl → C[Si](C)(CCl)C(O)CS + Cl	chlorination of a saturated carbon	-102.9	-102.0
C[Si](C)(C)C(O)CS + C → CC(O)[Si](C)(C)C + CS	exchange of groups with methane	25.9	15.8
O=C1CC1CCl + O → O=C1CC1CO + Cl	exchange of chlorine for hydroxyl	23.3	25.6
O=C1CC1CCl + ClCl → O=C1CC1(Cl)CCl + Cl	chlorination of a saturated carbon	-108.8	-106.3
CC(=O)NCC1CO1 + C → CC1CO1 + CNC(C)=O	exchange of groups with methane	20.5	8.3
CC(=O)NCC1CO1 + O → CC(=O)O + NCC1CO1	hydrolysis of the C(=O)-N bond	24.9	21.1
FC(F)(F)C1CCN=N1 + ClCl → FC(F)(F)C1(Cl)CCN=N1 + Cl	chlorination of a saturated carbon	-108.2	-103.8
FC(F)(F)C1CCN=N1 + C → CC1CCN=N1 + FC(F)F	exchange of groups with methane	20.3	13.6